**Heats of reaction, computed (isolated molecules, 298.15 K, from a machine-learned potential, ±0.04 eV)**

reaction: type | heat of reaction (eV) | ΔG (eV)
CC(=O)Oc1ccc2ccc(C3CC3)cc2n1 + water, O -> acetic acid, CC(=O)O + Oc1ccc2ccc(C3CC3)cc2n1: hydrolysis of the C(=O)-O bond | -0.335 | -0.385
CC(=O)Oc1ccc2ccc(C3CC3)cc2n1 + nitric acid, O[N+](=O)[O-] -> CC(=O)Oc1ccc2cc([N+](=O)[O-])c(C3CC3)cc2n1 + water, O: nitration of the aromatic ring with nitric acid | -1.161 | -1.098
CC(=O)Oc1ccc2ccc(C3CC3)cc2n1 + hydrogen, [H][H] -> CC(=O)Oc1ccc2ccc(C(C)C)cc2n1: opening of the three-membered ring with hydrogen | -1.586 | -1.245
CC(=O)Oc1ccc2ccc(C3CC3)cc2n1 + nitric acid, O[N+](=O)[O-] -> CC(=O)Oc1cc([N+](=O)[O-])c2ccc(C3CC3)cc2n1 + water, O: nitration of the aromatic ring with nitric acid | -1.078 | -1.016
CC(=O)Oc1ccc2ccc(C3CC3)cc2n1 + chlorine, ClCl -> CC(=O)Oc1ccc2ccc(C3(Cl)CC3)cc2n1 + hydrogen chloride, Cl: chlorination of a saturated carbon | -1.212 | -1.181
CC(=O)Oc1ccc2ccc(C3CC3)cc2n1 + hydrogen, [H][H] -> CCCc1ccc2ccc(OC(C)=O)nc2c1: opening of the three-membered ring with hydrogen | -1.546 | -1.213
CC(=O)Oc1ccc2ccc(C3CC3)cc2n1 + methane, C -> ethane, CC + O=COc1ccc2ccc(C3CC3)cc2n1: exchange of groups with methane | 0.399 | 0.369
CC(=O)Oc1ccc2ccc(C3CC3)cc2n1 + chlorine, ClCl -> CC(=O)Oc1nc2cc(C3CC3)ccc2cc1Cl + hydrogen chloride, Cl: chlorination of the aromatic ring | -1.194 | -1.166
CC(=O)Oc1ccc2ccc(C=O)nc2c1 + methanol, CO -> COC(O)c1ccc2ccc(OC(C)=O)cc2n1: addition of methanol to the carbonyl group | -0.492 | 0.070
CC(=O)Oc1ccc2ccc(C=O)nc2c1 + water, O -> CC(=O)Oc1ccc2ccc(C(O)O)nc2c1: hydration of the carbonyl group | -0.269 | 0.222
CC(=O)Oc1ccc2ccc(C=O)nc2c1 + water, O -> acetic acid, CC(=O)O + O=Cc1ccc2ccc(O)cc2n1: hydrolysis of the C(=O)-O bond | -0.130 | -0.186
CC(=O)Oc1ccc2ccc(C=O)nc2c1 + methane, C -> ethane, CC + O=COc1ccc2ccc(C=O)nc2c1: exchange of groups with methane | 0.454 | 0.443
CC(=O)Oc1ccc2ccc(C=O)nc2c1 + chlorine, ClCl -> O=Cc1ccc2ccc(OC(=O)CCl)cc2n1 + hydrogen chloride, Cl: chlorination of a saturated carbon | -0.962 | -0.911
CC(=O)Oc1ccc2ccc(C=O)nc2c1 + hydrogen peroxide, OO -> CC(=O)Oc1ccc2ccc(C(=O)O)nc2c1 + water, O: oxidation of the C(=O)-H group with hydrogen peroxide | -3.809 | -3.737
CC(=O)Oc1ccc2ccc(C=O)nc2c1 + hydrogen cyanide, C#N -> CC(=O)Oc1ccc2ccc(C(O)C#N)nc2c1: addition of hydrogen cyanide to the carbonyl group | -0.553 | -0.062
CC(=O)Oc1ccc2ccc(C=O)nc2c1 + hydroxylamine, NO -> CC(=O)Oc1ccc2ccc(C=NO)nc2c1 + water, O: oxime formation | -0.597 | -0.537